Acidities, computed (gas phase, 298.15 K, ±0.5 kcal/mol):

**COC(=O)C1CCCCC1C(N)=O**

{"ion_formed": "COC(=O)C1CCCCC1C([NH-])=O", "atom": "N", "deprotonation_enthalpy_kcal_per_mol": 356.6}
{"ion_formed": "COC(=O)[C-]1CCCCC1C(N)=O", "atom": "C", "deprotonation_enthalpy_kcal_per_mol": 358.5}
{"ion_formed": "COC(=O)C1CCCC[C-]1C(N)=O", "atom": "C", "deprotonation_enthalpy_kcal_per_mol": 370.0}

**CC(C)(C)COC(=O)C(O)F**

{"ion_formed": "CC(C)(C)COC(=O)C([O-])F", "atom": "O", "deprotonation_enthalpy_kcal_per_mol": 345.9}
{"ion_formed": "CC(C)(C)COC(=O)[C-](O)F", "atom": "C", "deprotonation_enthalpy_kcal_per_mol": 375.1}